Calculated proton affinities (gas phase, 298.15 K, from a machine-learned potential, ±2 kJ/mol):

**FC(F)(F)c1ccc(N2CC2)cc1**

ion formed,atom,proton affinity (kJ/mol)
FC(F)(F)c1ccc([NH+]2CC2)cc1,N,896

**FC(F)N1CC1c1ccccc1**

ion formed,atom,proton affinity (kJ/mol)
FC(F)[NH+]1CC1c1ccccc1,N,884

**FCC1CN1Br**

ion formed,atom,proton affinity (kJ/mol)
FCC1C[NH+]1Br,N,865